Calculated isomers (isolated molecules, 298.15 K):

C5H5BrN2O3 (±0.5 kcal/mol):

isomer: ΔH relative to the lowest isomer listed (kcal/mol)
- NC(=O)[C@H]1C(=O)NC(=O)[C@@H]1Br: 0.0
- O=C(O)COc1[nH]ncc1Br: 52.9

C12H24N2 (±0.2 kcal/mol):

- C1CC[C@H]2CCCNCC[C@@H]2CNC1: 0.1
- C1CC[C@H]2CCCNCC[C@H]2CNC1: 0.0

C11H10FNO (±0.6 kcal/mol):

- CC(=O)NCC#Cc1ccc(F)cc1: 0.0
- C=C/C=C(\CF)C(=O)c1ccncc1: 5.1
- CC(=O)N[C@H]1C=C1c1ccc(F)cc1: 11.8

C12H20O2 (±0.2 kcal/mol):

- CCOC(=O)[C@H]1CCC[C@@H]2CCC[C@H]21: 2.0
- CCOC(=O)[C@H]1CCC[C@H]2CCC[C@H]21: 0.6
- CCOC(=O)[C@H]1CCC[C@@H]2CCC[C@@H]21: 1.0
- CCOC(=O)[C@H]1CCC[C@H]2CCC[C@@H]21: 0.0

C4H7FOS (±0.17 kcal/mol):

- CS[C@H](O)/C=C/F: 0.0
- CS[C@H](O)/C=C\F: 1.3

C10H18N2 (±0.2 kcal/mol):

- CN(C)[C@H]1[C@@H](C#N)[C@@H]1C(C)(C)C: 0.0
- CN(C)[C@H]1[C@H](C#N)[C@H]1C(C)(C)C: 3.0
- CN(C)[C@H]1[C@@H](C#N)[C@H]1C(C)(C)C: 4.8
- CN(C)[C@H]1[C@H](C#N)[C@@H]1C(C)(C)C: 0.4